Bonds broken and formed (computed, gas phase, 298.15 K, bond dissociation enthalpies in kJ/mol, from a machine-learned potential, ±2 kJ/mol):

C#CC(C)CSC + hydrogen ([H][H]) -> CCCSC + acetylene (C#C): ΔH -18.2 kJ/mol
  broken: C-C in C#CC(C)CSC 510.4, H-H in hydrogen ([H][H]) 435.4
  formed: C-H in CCCSC 406.8, C-H in acetylene (C#C) 557.2

C#CC(C)Cc1ccccc1 + water (O) -> methanol (CO) + C#CCCc1ccccc1: ΔH 68.0 kJ/mol
  broken: C-C in C#CC(C)Cc1ccccc1 329.9, O-H in water (O) 496.4
  formed: C-O in methanol (CO) 384.1, C-H in C#CCCc1ccccc1 374.2

C#CCC(C)C1CC1 + hydrogen chloride (Cl) -> CC(Cl)C1CC1 + propyne (C#CC): ΔH 16.9 kJ/mol
  broken: C-C in C#CCC(C)C1CC1 319.6, Cl-H in hydrogen chloride (Cl) 431.1
  formed: C-Cl in CC(Cl)C1CC1 350.9, C-H in propyne (C#CC) 382.9

C#CCC(C)Cc1ccccc1 + hydrogen fluoride (F) -> fluoromethane (CF) + C#CCCCc1ccccc1: ΔH 67.4 kJ/mol
  broken: C-C in C#CCC(C)Cc1ccccc1 379.1, F-H in hydrogen fluoride (F) 570.3
  formed: C-F in fluoromethane (CF) 461.5, C-H in C#CCCCc1ccccc1 420.5